## Reaction enthalpies from bond strengths, calculated (gas phase, 298.15 K, bond dissociation enthalpies in kJ/mol, ±2 kJ/mol)

NC(CF)Cc1ccccc1 + hydrogen fluoride (F) → NC(F)CF + toluene (Cc1ccccc1): ΔH 22.6 kJ/mol
  broken: C-C in NC(CF)Cc1ccccc1 296.0, F-H in hydrogen fluoride (F) 570.3
  formed: C-F in NC(F)CF 469.0, C-H in toluene (Cc1ccccc1) 374.7

NC(CO)C(F)(F)F + water (O) → NC(O)CO + fluoroform (FC(F)F): ΔH 47.9 kJ/mol
  broken: C-C in NC(CO)C(F)(F)F 395.1, O-H in water (O) 496.4
  formed: C-O in NC(O)CO 397.5, C-H in fluoroform (FC(F)F) 446.1

NC(CO)Cc1ccccc1 + hydrogen sulfide (S) → SCc1ccccc1 + ethanolamine (NCCO): ΔH 34.2 kJ/mol
  broken: C-C in NC(CO)Cc1ccccc1 305.7, S-H in hydrogen sulfide (S) 380.5
  formed: C-S in SCc1ccccc1 260.7, C-H in ethanolamine (NCCO) 391.3